# Computed geometry and vibrations of Nc1nncnc1/C(=N/O)C(=O)NC(=O)NC=O, C7H7N7O4 (gas phase, Å, at the energy minimum)

25
C7H7N7O4
N 0.05 1.26 -3.24
C 0.08 0.01 -2.73
N 0.64 -0.93 -3.50
N 0.66 -2.19 -3.07
C 0.13 -2.46 -1.89
N -0.43 -1.58 -1.06
C -0.46 -0.33 -1.47
C -1.05 0.62 -0.52
N -1.09 1.87 -0.78
O -1.65 2.58 0.29
C -1.69 0.03 0.71
O -2.87 -0.23 0.73
N -0.90 -0.17 1.83
C 0.47 0.01 1.90
O 1.14 0.44 1.00
N 0.99 -0.35 3.13
C 2.35 -0.26 3.42
O 2.79 -0.58 4.49
H -0.20 2.03 -2.64
H 0.58 1.42 -4.08
H 0.16 -3.50 -1.58
H -1.64 3.49 -0.02
H -1.40 -0.58 2.61
H 0.41 -0.70 3.87
H 2.94 0.11 2.58

Frequencies (harmonic, cm-1): 18, 35, 60, 80, 82, 107, 130, 158, 161, 169, 194, 227, 275, 294, 314, 324, 376, 384, 410, 438, 480, 482, 513, 542, 564, 605, 612, 622, 646, 692, 726, 771, 783, 818, 849, 888, 932, 1001, 1048, 1049, 1066, 1093, 1122, 1159, 1196, 1202, 1266, 1291, 1367, 1385, 1412, 1439, 1482, 1483, 1536, 1558, 1577, 1642, 1680, 1780, 1785, 1823, 3089, 3223, 3574, 3600, 3615, 3716, 3835
Zero-point energy: 448 kJ/mol
Entropy at 298.15 K (vibrations below 60 cm^-1 counted as 60): 550.4 J/(mol K)
Rotational constants (GHz): 0.593, 0.289, 0.244